Heats of reaction (calculated, gas phase, 298.15 K, machine-learned potential, ±0.03 eV)

reaction	heat of reaction (eV)	Gibbs energy of reaction (eV)
CC(=O)Nc1cc(Cl)no1 + chlorine (ClCl) → O=C(CCl)Nc1cc(Cl)no1 + hydrogen chloride (Cl)	-1.115	-1.063
CC(=O)Nc1cc(Cl)no1 + water (O) → acetic acid (CC(=O)O) + Nc1cc(Cl)no1	0.023	-0.031